Reaction thermochemistry, calculated (isolated molecules, 298.15 K, ±0.5 kcal/mol)

reaction: heat of reaction (kcal/mol)
- CC(C)(N)CCO ⇌ CC(C)(N)CC=O + [H][H]: 18.6
- CC(C)(N)CCO ⇌ C=CC(C)(C)N + O: 11.2
- CC(C)(N)CCO + C ⇌ CC(C)(C)N + CCO: 4.9
- CC(C)(N)CCO + ClCl ⇌ CC(N)(CCl)CCO + Cl: -28.9
- CC(C)(N)CCO + ClCl ⇌ CC(C)(N)C(Cl)CO + Cl: -30.3
- CC(C)(N)CCO + C ⇌ CC(C)N + CCCO: 8.5